Computed electron affinities of radicals (gas phase, 298.15 K, machine-learned potential, ±1.8 kJ/mol)

radical: anion, electron affinity (kJ/mol)
O=C[CH]ON=O: O=C[CH-]ON=O, 199